## Bonds broken and formed, computed (gas phase, 298.15 K, bond dissociation enthalpies in kcal/mol, machine-learned potential, ±0.6 kcal/mol)

O=C(CF)Nc1cccc(Cl)c1 + BrBr → O=C(CF)Nc1cc(Cl)cc(Br)c1 + Br
Broken: C-H in O=C(CF)Nc1cccc(Cl)c1 112.9, Br-Br in BrBr 46.0
Formed: C-Br in O=C(CF)Nc1cc(Cl)cc(Br)c1 81.3, H-Br in Br 87.2
ΔH = 158.9 - 168.5 = -9.6 kcal/mol

O=C(CO)Nc1cccc(C(=O)O)c1 + N → Nc1cccc(NC(=O)CO)c1 + O=CO
Broken: C-C in O=C(CO)Nc1cccc(C(=O)O)c1 106.8, N-H in N 107.2
Formed: C-N in Nc1cccc(NC(=O)CO)c1 104.9, C-H in O=CO 98.4
ΔH = 214.0 - 203.3 = 10.7 kcal/mol